Reaction thermochemistry, calculated (gas phase, 298.15 K, ±0.03 eV):

reaction: reaction enthalpy (eV)
ON=C(Cl)COc1ccccc1 + nitric acid, O[N+](=O)[O-] = O=[N+]([O-])c1ccccc1OCC(Cl)=NO + water, O: -1.030
ON=C(Cl)COc1ccccc1 + hydrogen, [H][H] = ONC(Cl)COc1ccccc1: -0.720
NC(=O)c1cncc(F)c1 + nitric acid, O[N+](=O)[O-] = NC(=O)c1cc(F)cnc1[N+](=O)[O-] + water, O: -1.044
NC(=O)c1cncc(F)c1 + water, O = ammonia, N + O=C(O)c1cncc(F)c1: 0.025
CC(C)CNC(=O)NCF + chlorine, ClCl = CC(C)C(Cl)NC(=O)NCF + hydrogen chloride, Cl: -1.366
CC(C)CNC(=O)NCF + methane, C = propane, CCC + CCNC(=O)NCF: 0.194
CCC(=O)c1cccc(C(C)C)c1 + nitric acid, O[N+](=O)[O-] = CCC(=O)c1cc(C(C)C)cc([N+](=O)[O-])c1 + water, O: -1.326
CCC(=O)c1cccc(C(C)C)c1 + nitric acid, O[N+](=O)[O-] = CCC(=O)c1ccc([N+](=O)[O-])c(C(C)C)c1 + water, O: -1.163
CC(C)(C)c1ccc(-c2ccccc2)s1 + chlorine, ClCl = CC(C)(C)c1ccc(-c2ccccc2Cl)s1 + hydrogen chloride, Cl: -1.186
CC(C)(C)c1ccc(-c2ccccc2)s1 + methane, C = isobutane, CC(C)C + Cc1ccc(-c2ccccc2)s1: 0.205
CN(C)c1cccc(NCC(=O)O)c1 + chlorine, ClCl = CN(C)c1cc(Cl)cc(NCC(=O)O)c1 + hydrogen chloride, Cl: -1.331
CN(C)c1cccc(NCC(=O)O)c1 = CNc1cccc(N(C)C)c1 + carbon dioxide, O=C=O: -0.257
CS(=O)(=O)CC(O)CCl + water, O = CS(=O)(=O)CC(O)CO + hydrogen chloride, Cl: 0.195
CS(=O)(=O)CC(O)CCl = CS(=O)(=O)CC=CCl + water, O: 0.529
NC(=O)C1COC(C(F)(F)F)C1 + methane, C = CC1CC(C(N)=O)CO1 + fluoroform, FC(F)F: 0.231
NC(=O)C1COC(C(F)(F)F)C1 + chlorine, ClCl = NC(=O)C1COC(C(F)(F)F)C1Cl + hydrogen chloride, Cl: -1.162